Distorted molecules, calculated positions (Å), displacements from the relaxed shape (Å), forces (eV/Å, ±0.009) and work on the way back, half of force times distance (eV). Atoms in the order of the SMILES, hydrogens last

**[N-]=[N+]=N/C=C\N**

atom x y z dx dy dz Fx Fy Fz work
N1 1.259 1.989 2.587 -0.006 0.011 0.014 0.887 1.310 1.647 -0.016
N2 0.757 1.422 1.770 0.029 0.020 0.017 -1.761 -2.757 -3.362 0.082
N3 0.093 0.799 0.878 0.053 -0.053 -0.016 -0.669 3.338 3.048 0.131
C4 0.695 -0.158 0.157 0.011 0.000 0.026 0.400 -2.148 -2.028 0.024
C5 -0.012 -0.839 -0.778 0.019 -0.015 0.006 -1.291 0.926 0.444 0.018
N6 -1.416 -0.660 -0.983 -0.024 0.000 0.004 0.922 -0.710 -1.033 0.013
H7 1.718 -0.383 0.316 -0.009 -0.016 0.004 0.783 -0.204 0.095 0.002
H8 0.437 -1.598 -1.374 -0.013 -0.006 -0.004 0.330 -0.343 -0.165 0.001
H9 -1.735 -0.837 -1.958 -0.032 -0.018 -0.030 0.520 0.357 1.357 0.032
H10 -1.759 0.205 -0.609 0.009 0.015 -0.014 -0.120 0.229 -0.004 -0.001

Sum of the work: 0.285 eV. Energy above the relaxed shape: 0.274 eV

**C#C[C@H](/C=C/P(C)C)OC=C**

atom x y z dx dy dz Fx Fy Fz work
C1 -0.662 0.137 -2.825 -0.027 -0.032 -0.051 -1.131 -1.739 6.349 0.119
C2 -0.903 -0.286 -1.595 0.023 0.005 0.105 2.553 4.806 -12.695 0.625
C3 -1.304 -0.828 -0.439 -0.023 0.014 -0.050 0.058 -2.232 5.446 0.152
C4 -0.356 -0.457 0.709 0.003 -0.048 -0.009 0.472 1.990 -2.344 0.037
C5 0.593 0.486 0.560 -0.015 -0.016 -0.049 -0.226 -0.573 1.726 0.036
P6 1.592 0.926 2.040 -0.042 -0.050 0.009 0.988 0.661 -1.418 0.044
C7 3.302 0.917 1.179 0.016 0.082 -0.056 -1.599 -3.297 3.582 0.248
C8 1.398 2.759 1.933 -0.038 -0.042 0.017 4.001 0.246 -0.099 0.082
O9 -1.216 -2.252 -0.439 0.038 0.015 -0.048 -0.223 -0.454 0.021 0.008
C10 -2.246 -2.887 -1.042 0.032 0.010 -0.016 -0.796 0.200 -0.323 0.009
C11 -3.267 -2.310 -1.711 0.011 0.043 0.005 -0.217 -8.362 0.193 0.180
H12 -0.400 0.648 -3.776 -0.020 0.083 -0.050 -0.313 -0.821 1.365 0.065
H13 -2.314 -0.558 -0.164 -0.014 -0.035 -0.025 -0.490 0.210 0.074 0.001
H14 -0.460 -0.925 1.630 0.093 -0.027 -0.036 -0.437 -1.013 1.408 0.032
H15 0.749 1.060 -0.327 -0.039 0.086 0.028 -0.059 0.074 -0.654 0.005
H16 3.296 1.318 0.257 -0.024 -0.035 -0.019 0.134 1.899 -2.883 0.007
H17 4.027 1.228 1.897 -0.011 -0.037 0.001 0.574 0.757 0.105 0.017
H18 3.481 -0.159 1.066 -0.046 0.057 -0.016 0.150 0.078 -0.159 0.000
H19 1.580 3.207 0.930 -0.025 0.042 0.029 -0.053 -0.548 0.523 0.003
H20 0.495 3.075 2.267 0.062 -0.006 0.035 -2.814 0.916 1.095 0.071
H21 2.209 3.203 2.640 0.059 -0.078 0.055 -1.336 -0.652 -1.123 0.045
H22 -2.178 -3.956 -0.856 0.006 0.009 0.040 -0.008 0.217 -0.305 0.005
H23 -3.385 -1.370 -1.869 -0.008 -0.076 0.026 -0.671 5.750 -1.072 0.230
H24 -4.004 -3.084 -2.207 0.013 -0.072 -0.065 1.445 1.889 1.189 0.097

Sum of the work: 2.119 eV. Energy above the relaxed shape: 2.109 eV